## Calculated geometry of CS[C@@H](Cl)Cc1cccs1, C7H9ClS2 (isolated molecules, Å, at the energy minimum)

Rotational constants (GHz): 1.561, 0.483, 0.435

19
C7H9ClS2
H 1.040 -1.357 0.792
C 0.604 -1.425 -0.203
C -0.462 3.086 -0.149
C 0.394 3.086 0.913
S -1.180 -1.472 -0.073
H 0.591 -0.366 -2.064
H -0.907 1.727 -1.844
H 2.122 -0.319 -1.203
Cl 1.280 -2.941 -0.906
C 1.041 -0.252 -1.078
C -0.318 1.928 -0.962
H -1.167 3.879 -0.344
H 0.505 3.832 1.680
H -0.841 -2.616 2.018
C 0.645 1.072 -0.507
C -1.351 -2.839 1.083
H -0.963 -3.757 0.650
H -2.415 -2.950 1.276
S 1.380 1.685 0.923